Calculated enthalpies of isomers (gas phase, 298.15 K, from a machine-learned potential, ±0.3 kcal/mol):

C15H22N2O

| isomer | relative enthalpy (kcal/mol) |
| --- | --- |
| C[C@H](C(N)=O)[C@@H]1CCN[C@H]1CCc1ccccc1 | 0.0 |
| C[C@H](C(N)=O)[C@H]1CCN[C@@H]1CCc1ccccc1 | 1.8 |
| C[C@H](C(N)=O)[C@@H]1CCN[C@@H]1CCc1ccccc1 | 2.8 |
| C[C@H](C(N)=O)[C@H]1CCN[C@H]1CCc1ccccc1 | 2.9 |

C5H7N3S

| isomer | relative enthalpy (kcal/mol) |
| --- | --- |
| NCc1cnc(S)nc1 | 0.0 |
| C1Cc2n[nH]nc2CS1 | 9.6 |
| c1n[nH]c2c1CSCN2 | 13.6 |
| CSc1ncnnc1C | 16.9 |
| NNc1ccc(S)nc1 | 19.9 |

C18H20N4OS

| isomer | relative enthalpy (kcal/mol) |
| --- | --- |
| C[C@H](c1ccc2ocnc2n1)[C@H]1C[C@@H](CNc2cccnc2)CS1 | 0.0 |
| C[C@H](c1ccc2ocnc2n1)[C@@H]1C[C@@H](CNc2cccnc2)CS1 | 1.2 |
| C[C@H](c1ccc2ocnc2n1)[C@H]1C[C@H](CNc2cccnc2)CS1 | 1.3 |
| C[C@H](c1ccc2ocnc2n1)[C@@H]1C[C@H](CNc2cccnc2)CS1 | 3.8 |

C6H7N

| isomer | relative enthalpy (kcal/mol) |
| --- | --- |
| CC#C[C@H](C)C#N | 0.0 |
| CC1=C[C@H]1CC#N | 15.3 |
| C#C/C=C/C(=C)N | 15.4 |
| C#CCCC#CN | 39.0 |
| C#C[C@H]1CN1C=C | 42.5 |